Bond dissociation enthalpies, computed (gas phase, 298.15 K, from a machine-learned potential, ±2 kJ/mol)

**NC1CC1CO**

| bond | radicals formed | bond dissociation enthalpy (kJ/mol) |
| --- | --- | --- |
| C-H | NC1[CH]C1CO + [H] | 456 |
| C-H | NC1C[C]1CO + [H] | 448 |
| O-H | NC1CC1C[O] + [H] | 444 |
| C-H | N[C]1CC1CO + [H] | 419 |
| C-C | NC1[CH]C1 + [CH2]O | 409 |
| C-N | [NH2] + OCC1[CH]C1 | 405 |
| N-H | [NH]C1CC1CO + [H] | 396 |
| C-O | [CH2]C1CC1N + [OH] | 388 |
| C-H | NC1CC1[CH]O + [H] | 381 |

**CC(=O)OCSCS**

| bond | radicals formed | bond dissociation enthalpy (kJ/mol) |
| --- | --- | --- |
| C-H | [CH2]C(=O)OCSCS + [H] | 412 |
| C-O | C[C]=O + [O]CSCS | 411 |
| C-H | CC(=O)O[CH]SCS + [H] | 402 |
| C-C | [CH3] + O=[C]OCSCS | 397 |
| C-H | CC(=O)OCS[CH]S + [H] | 382 |
| S-H | CC(=O)OCSC[S] + [H] | 367 |
| C-O | CC([O])=O + [CH2]SCS | 344 |
| C-S | [CH2]OC(C)=O + [S]CS | 310 |
| C-S | [CH2]SCOC(C)=O + [SH] | 288 |
| C-S | CC(=O)OC[S] + [CH2]S | 285 |

**c1ncc2c(n1)CC2**

| bond | radicals formed | bond dissociation enthalpy (kJ/mol) |
| --- | --- | --- |
| C-H | [c]1ncc2c(n1)CC2 + [H] | 454 |
| C-H | [c]1ncnc2c1CC2 + [H] | 443 |
| C-H | [CH]1Cc2cncnc21 + [H] | 396 |
| C-H | [CH]1Cc2ncncc21 + [H] | 392 |

**COCOC(=O)OCS**

| bond | radicals formed | bond dissociation enthalpy (kJ/mol) |
| --- | --- | --- |
| C-O | COCO[C]=O + [O]CS | 422 |
| C-O | COC[O] + O=[C]OCS | 419 |
| C-H | CO[CH]OC(=O)OCS + [H] | 414 |
| C-H | [CH2]OCOC(=O)OCS + [H] | 410 |
| C-H | COCOC(=O)O[CH]S + [H] | 408 |
| C-O | [CH2]OC + [O]C(=O)OCS | 384 |
| C-O | C[O] + [CH2]OC(=O)OCS | 377 |
| S-H | COCOC(=O)OC[S] + [H] | 368 |
| C-O | COCOC([O])=O + [CH2]S | 350 |
| C-O | [CH3] + [O]COC(=O)OCS | 348 |
| C-S | [CH2]OC(=O)OCOC + [SH] | 314 |

**NCC(=O)CCC(N)=O**

| bond | radicals formed | bond dissociation enthalpy (kJ/mol) |
| --- | --- | --- |
| N-H | [NH]C(=O)CCC(=O)CN + [H] | 470 |
| N-H | [NH]CC(=O)CCC(N)=O + [H] | 419 |
| C-N | NCC(=O)CC[C]=O + [NH2] | 419 |
| C-H | NCC(=O)C[CH]C(N)=O + [H] | 403 |
| C-H | NCC(=O)[CH]CC(N)=O + [H] | 388 |
| C-C | [CH2]CC(=O)CN + N[C]=O | 375 |
| C-C | NC[C]=O + [CH2]CC(N)=O | 360 |
| C-C | [CH2]C(=O)CN + [CH2]C(N)=O | 348 |
| C-N | [NH2] + [CH2]C(=O)CCC(N)=O | 339 |
| C-C | [CH2]N + NC(=O)CC[C]=O | 331 |
| C-H | N[CH]C(=O)CCC(N)=O + [H] | 321 |

**CSc1ccncc1C**

| bond | radicals formed | bond dissociation enthalpy (kJ/mol) |
| --- | --- | --- |
| C-H | CSc1[c]cncc1C + [H] | 456 |
| C-H | CSc1c[c]ncc1C + [H] | 449 |
| C-H | CSc1ccn[c]c1C + [H] | 447 |
| C-C | CSc1[c]cncc1 + [CH3] | 423 |
| C-H | [CH2]Sc1ccncc1C + [H] | 392 |
| C-H | [CH2]c1cnccc1SC + [H] | 364 |
| C-S | C[S] + Cc1[c]ccnc1 | 352 |
| C-S | [CH3] + Cc1cnccc1[S] | 284 |